# Bond lengths and angles, calculated (isolated molecules, atoms numbered as in the SMILES, hydrogens last)

## N#C[C@@H]1CCCCCN1

| bond | length (Å) |
| --- | --- |
| N1#C2 | 1.157 |
| C2-C3 | 1.487 |
| C3-C4 | 1.529 |
| C4-C5 | 1.527 |
| C5-C6 | 1.530 |
| C6-C7 | 1.531 |
| C7-C8 | 1.524 |
| C8-N9 | 1.467 |
| N9-C3 | 1.456 |
| C3-H10 | 1.091 |
| C4-H11 | 1.091 |
| C4-H12 | 1.091 |
| C5-H13 | 1.091 |
| C5-H14 | 1.094 |
| C6-H15 | 1.091 |
| C6-H16 | 1.091 |
| C7-H17 | 1.091 |
| C7-H18 | 1.092 |
| C8-H19 | 1.089 |
| C8-H20 | 1.095 |
| N9-H21 | 1.010 |

| angle | value (degrees) |
| --- | --- |
| N1-C2-C3 | 178.5 |
| C2-C3-C4 | 109.6 |
| C2-C3-N9 | 112.5 |
| C4-C3-N9 | 113.1 |
| C3-C4-C5 | 115.6 |
| C4-C5-C6 | 112.9 |
| C5-C6-C7 | 115.4 |
| C6-C7-C8 | 114.9 |
| C7-C8-N9 | 113.3 |
| C8-N9-C3 | 115.0 |

## N#C[C@@H]1CCCCc2c1ncn2C(F)(F)F

| bond | length (Å) |
| --- | --- |
| N1#C2 | 1.157 |
| C2-C3 | 1.472 |
| C3-C4 | 1.538 |
| C4-C5 | 1.527 |
| C5-C6 | 1.528 |
| C6-C7 | 1.530 |
| C7-C8 | 1.493 |
| C8:C9 | 1.365 |
| C9:N10 | 1.380 |
| N10:C11 | 1.301 |
| C11:N12 | 1.375 |
| N12-C13 | 1.414 |
| C13-F14 | 1.329 |
| C13-F15 | 1.332 |
| C13-F16 | 1.324 |
| C9-C3 | 1.499 |
| N12:C8 | 1.391 |
| C3-H17 | 1.090 |
| C4-H18 | 1.092 |
| C4-H19 | 1.091 |
| C5-H20 | 1.091 |
| C5-H21 | 1.094 |
| C6-H22 | 1.093 |
| C6-H23 | 1.091 |
| C7-H24 | 1.094 |
| C7-H25 | 1.088 |
| C11-H26 | 1.074 |

| angle | value (degrees) |
| --- | --- |
| N1-C2-C3 | 177.3 |
| C2-C3-C4 | 109.8 |
| C2-C3-C9 | 110.3 |
| C4-C3-C9 | 114.0 |
| C3-C4-C5 | 115.7 |
| C4-C5-C6 | 116.3 |
| C5-C6-C7 | 115.3 |
| C6-C7-C8 | 112.8 |
| C7-C8-C9 | 130.8 |
| C7-C8-N12 | 125.1 |
| C9-C8-N12 | 104.1 |
| C8-C9-N10 | 111.5 |
| C8-C9-C3 | 127.7 |
| N10-C9-C3 | 120.8 |

## N#C[C@@H]1CCCN1CSc1ccccc1

| bond | length (Å) |
| --- | --- |
| N1#C2 | 1.156 |
| C2-C3 | 1.466 |
| C3-C4 | 1.537 |
| C4-C5 | 1.545 |
| C5-C6 | 1.529 |
| C6-N7 | 1.459 |
| N7-C8 | 1.436 |
| C8-S9 | 1.841 |
| S9-C10 | 1.773 |
| C10:C11 | 1.395 |
| C11:C12 | 1.389 |
| C12:C13 | 1.391 |
| C13:C14 | 1.391 |
| C14:C15 | 1.390 |
| N7-C3 | 1.458 |
| C15:C10 | 1.396 |
| C3-H16 | 1.099 |
| C4-H17 | 1.087 |
| C4-H18 | 1.087 |
| C5-H19 | 1.087 |
| C5-H20 | 1.087 |
| C6-H21 | 1.098 |
| C6-H22 | 1.089 |
| C8-H23 | 1.088 |
| C8-H24 | 1.088 |
| C11-H25 | 1.081 |
| C12-H26 | 1.081 |
| C13-H27 | 1.080 |
| C14-H28 | 1.081 |
| C15-H29 | 1.082 |

| angle | value (degrees) |
| --- | --- |
| N1-C2-C3 | 179.8 |
| C2-C3-C4 | 113.4 |
| C2-C3-N7 | 111.1 |
| C4-C3-N7 | 103.3 |
| C3-C4-C5 | 104.0 |
| C4-C5-C6 | 104.6 |
| C5-C6-N7 | 103.4 |
| C6-N7-C8 | 116.0 |
| C6-N7-C3 | 104.2 |
| C8-N7-C3 | 116.2 |
| N7-C8-S9 | 117.7 |
| C8-S9-C10 | 102.5 |
| S9-C10-C11 | 121.9 |
| S9-C10-C15 | 118.5 |

## N#C[C@@H]1CCCN[C@@H](C(N)=O)C1

| bond | length (Å) |
| --- | --- |
| N1#C2 | 1.157 |
| C2-C3 | 1.468 |
| C3-C4 | 1.537 |
| C4-C5 | 1.523 |
| C5-C6 | 1.527 |
| C6-N7 | 1.461 |
| N7-C8 | 1.457 |
| C8-C9 | 1.533 |
| C9-N10 | 1.349 |
| C9=O11 | 1.218 |
| C8-C12 | 1.535 |
| C12-C3 | 1.536 |
| C3-H13 | 1.091 |
| C4-H14 | 1.092 |
| C4-H15 | 1.091 |
| C5-H16 | 1.094 |
| C5-H17 | 1.092 |
| C6-H18 | 1.091 |
| C6-H19 | 1.093 |
| N7-H20 | 1.010 |
| C8-H21 | 1.093 |
| N10-H22 | 1.002 |
| N10-H23 | 1.004 |
| C12-H24 | 1.088 |
| C12-H25 | 1.091 |

| angle | value (degrees) |
| --- | --- |
| N1-C2-C3 | 177.6 |
| C2-C3-C4 | 110.8 |
| C2-C3-C12 | 111.4 |
| C4-C3-C12 | 113.1 |
| C3-C4-C5 | 115.8 |
| C4-C5-C6 | 115.4 |
| C5-C6-N7 | 114.3 |
| C6-N7-C8 | 117.1 |
| N7-C8-C9 | 111.7 |
| N7-C8-C12 | 117.6 |
| C9-C8-C12 | 108.1 |
| C8-C9-N10 | 114.5 |
| C8-C9-O11 | 121.4 |
| N10-C9-O11 | 124.0 |